Dissociation curves of pyrrole, c1cc[nH]c1 and methylphosphine, CP, N···P (computed, isolated molecules, molecules kept rigid in the shapes that they have in contact, zero with the same shapes far apart, machine-learned potential, ±0.4 kJ/mol)

distance (Å)  energy (kJ/mol)
2.99          -9
3.19          -17
3.39          -19
3.59          -18
3.79          -16
4.09          -12
4.39          -9
4.89          -6
5.39          -4
6.39          -2
7.39          -1
9.39          0